Enthalpies of isomers, computed (gas phase, 298.15 K, machine-learned potential, ±1 kJ/mol)

**C12H10N2O3**

isomer: relative enthalpy (kJ/mol)
N#Cc1ccc([C@H]2C(=O)OC[C@H]2C(N)=O)cc1: 9.6
N#Cc1ccc([C@H]2C(=O)OC[C@@H]2C(N)=O)cc1: 0.0

**C8H14O4S**

C[C@H](C[S@@](C)=O)OC(=O)C[C@H]1CO1: 2.3
C[C@H](C[S@](C)=O)OC(=O)C[C@H]1CO1: 2.1
C[C@H](C[S@](C)=O)OC(=O)C[C@@H]1CO1: 0.1
C[C@H](C[S@@](C)=O)OC(=O)C[C@@H]1CO1: 0.0